## Bond lengths and angles, computed (gas phase, atoms numbered as in the SMILES, hydrogens last)

### COC(=O)CCCN

bond: length (Å)
- C1-O2: 1.430
- O2-C3: 1.341
- C3=O4: 1.207
- C3-C5: 1.505
- C5-C6: 1.522
- C6-C7: 1.521
- C7-N8: 1.461

angle: value (degrees)
- C1-O2-C3: 114.4
- O2-C3-O4: 123.2
- O2-C3-C5: 111.4
- O4-C3-C5: 125.3
- C3-C5-C6: 112.5
- C5-C6-C7: 112.6
- C6-C7-N8: 110.7

### COC(=O)CCNC(C)=O

bond: length (Å)
- C1-O2: 1.433
- O2-C3: 1.338
- C3=O4: 1.208
- C3-C5: 1.504
- C5-C6: 1.520
- C6-N7: 1.446
- N7-C8: 1.358
- C8-C9: 1.508
- C8=O10: 1.220

angle: value (degrees)
- C1-O2-C3: 114.6
- O2-C3-O4: 123.3
- O2-C3-C5: 111.6
- O4-C3-C5: 125.1
- C3-C5-C6: 111.7
- C5-C6-N7: 112.2
- C6-N7-C8: 120.6
- N7-C8-C9: 115.8
- N7-C8-O10: 122.2
- C9-C8-O10: 121.9

### COC(=O)CC[N+](=O)[O-]

bond: length (Å)
- C1-O2: 1.434
- O2-C3: 1.335
- C3=O4: 1.204
- C3-C5: 1.507
- C5-C6: 1.505
- C6-N7: 1.501
- N7=O8: 1.218
- N7-O9: 1.220

angle: value (degrees)
- C1-O2-C3: 114.3
- O2-C3-O4: 124.3
- O2-C3-C5: 111.4
- O4-C3-C5: 124.3
- C3-C5-C6: 111.3
- C5-C6-N7: 111.9
- C6-N7-O8: 116.0
- C6-N7-O9: 118.4
- O8-N7-O9: 125.6